Computed heats of reaction (gas phase, 298.15 K, machine-learned potential, ±3 kJ/mol)

reaction                                                                        reaction enthalpy (kJ/mol)
COC(=O)C=CC(F)F + C=CC=C (1,3-butadiene) ⇌ COC(=O)C1CC=CCC1C(F)F                -176.0
COC(=O)C=CC(F)F + C (methane) ⇌ CC=CC(=O)OC + FCF                               16.7
COC(=O)C=CC(F)F + ClCl (chlorine) ⇌ O=C(C=CC(F)F)OCCl + Cl (hydrogen chloride)  -109.2
COC(=O)C=CC(F)F + [H][H] (hydrogen) ⇌ COC(=O)CCC(F)F                            -136.8
COC(=O)C=CC(F)F + O (water) ⇌ COC(=O)CC(O)C(F)F                                 -57.9
COC(=O)C=CC(F)F + Br (hydrogen bromide) ⇌ COC(=O)CC(Br)C(F)F                    -70.3
COC(=O)C=CC(F)F + Cl (hydrogen chloride) ⇌ COC(=O)C(Cl)CC(F)F                   -55.4
COC(=O)C=CC(F)F + Br (hydrogen bromide) ⇌ COC(=O)C(Br)CC(F)F                    -66.0